**Bond dissociation enthalpy by substituent (calculated, isolated molecules, 298.15 K, ±0.5 kcal/mol)**

substituent: molecule | product | bond dissociation enthalpy (kcal/mol)
tert-butyl: CCc1ncccc1C(C)(C)C | CCc1ncc[c]c1C(C)(C)C + [H] | 109.4
methylthio: CCc1ncccc1SC | CCc1ncc[c]c1SC + [H] | 110.0
acetyl: CCc1ncccc1C(C)=O | CCc1ncc[c]c1C(C)=O + [H] | 110.5
isopropyl: CCc1ncccc1C(C)C | CCc1ncc[c]c1C(C)C + [H] | 110.6
benzyl: CCc1ncccc1Cc1ccccc1 | CCc1ncc[c]c1Cc1ccccc1 + [H] | 111.6
methyl: CCc1ncccc1C | CCc1ncc[c]c1C + [H] | 111.7
mercapto: CCc1ncccc1S | CCc1ncc[c]c1S + [H] | 111.8
acetamido: CCc1ncccc1NC(C)=O | CCc1ncc[c]c1NC(C)=O + [H] | 112.5
methoxycarbonyl: CCc1ncccc1C(=O)OC | CCc1ncc[c]c1C(=O)OC + [H] | 112.6
formyl: CCc1ncccc1C=O | CCc1ncc[c]c1C=O + [H] | 112.8
chloro: CCc1ncccc1Cl | CCc1ncc[c]c1Cl + [H] | 113.7
methylsulfonyl: CCc1ncccc1S(C)(=O)=O | CCc1ncc[c]c1S(C)(=O)=O + [H] | 113.7